Computed conformers (gas phase, atoms numbered as in the SMILES, hydrogens last, ±0.4 kJ/mol)

COC(=O)/C=C/[S@@](C)=O

conformer: shape | relative energy (kJ/mol)
1: C1-O2-C3-O4 0°; O2-C3-C5-C6 -179°; C5-C6-S7-C8 -119° | 0.00
2: C1-O2-C3-O4 -1°; O2-C3-C5-C6 -2°; C5-C6-S7-C8 -120° | 3.78
3: C1-O2-C3-O4 0°; O2-C3-C5-C6 -179°; C5-C6-S7-C8 118° | 10.82
4: C1-O2-C3-O4 1°; O2-C3-C5-C6 -1°; C5-C6-S7-C8 115° | 12.46

COC(=O)/C=C\[S@@](C)=O

1: C1-O2-C3-O4 0°; O2-C3-C5-C6 169°; C5-C6-S7-C8 87° | 0.00
2: C1-O2-C3-O4 -3°; O2-C3-C5-C6 -15°; C5-C6-S7-C8 91° | 7.54
3: C1-O2-C3-O4 -9°; O2-C3-C5-C6 -110°; C5-C6-S7-C8 -93° | 16.38
4: C1-O2-C3-O4 10°; O2-C3-C5-C6 67°; C5-C6-S7-C8 -100° | 17.42

COC(=O)/C=C/SC

1: C1-O2-C3-O4 0°; O2-C3-C5-C6 180°; C5-C6-S7-C8 179° | 0.00
2: C1-O2-C3-O4 0°; O2-C3-C5-C6 0°; C5-C6-S7-C8 -179° | 3.75

COC(=O)/C=C\SC

1: C1-O2-C3-O4 0°; O2-C3-C5-C6 180°; C5-C6-S7-C8 -180° | 0.00
2: C1-O2-C3-O4 0°; O2-C3-C5-C6 -2°; C5-C6-S7-C8 -179° | 5.96
3: C1-O2-C3-O4 1°; O2-C3-C5-C6 -165°; C5-C6-S7-C8 23° | 15.69